**Acidities, computed (isolated molecules, 298.15 K, from a machine-learned potential, ±2 kJ/mol)**

ON=CN1CCCNC1:

ion formed       atom  deprotonation enthalpy (kJ/mol)
[O-]N=CN1CCCNC1  O     1512.8
ON=CN1CCC[N-]C1  N     1584.7

ON=CN1CCc2ccccc2C1:

ion formed             atom  deprotonation enthalpy (kJ/mol)
[O-]N=CN1CCc2ccccc2C1  O     1525.1

ON=COB(O)c1nnno1:

ion formed           atom  deprotonation enthalpy (kJ/mol)
[O-]B(OC=NO)c1nnno1  O     1341.4

ON=COC1CCC1:

ion formed      atom  deprotonation enthalpy (kJ/mol)
[O-]N=COC1CCC1  O     1526.3

ON=COCCc1nncs1:

ion formed         atom  deprotonation enthalpy (kJ/mol)
[O-]N=COCCc1nncs1  O     1496.3

ON=CON(C=NO)c1ccccc1:

ion formed               atom  deprotonation enthalpy (kJ/mol)
[O-]N=CN(OC=NO)c1ccccc1  O     1451.9
[O-]N=CON(C=NO)c1ccccc1  O     1481.2